# Bond dissociation enthalpies of C#CCOC(=O)NC, computed (gas phase, 298.15 K, ±0.02 eV)

bond	radicals formed	bond dissociation enthalpy (eV)
C-O	C#C[CH2] + CNC([O])=O	3.229
C-H	C#C[CH]OC(=O)NC + hydrogen atom, [H]	3.767
C-H	C#CCOC(=O)N[CH2] + hydrogen atom, [H]	4.084
C-N	C#CCOC([NH])=O + methyl radical, [CH3]	4.141
C-O	C#CC[O] + CN[C]=O	4.305
C-N	C#CCO[C]=O + C[NH]	4.427
N-H	C#CCOC(=O)[N]C + hydrogen atom, [H]	4.670
C-C	[C]#C + [CH2]OC(=O)NC	5.239
C-H	[C]#CCOC(=O)NC + hydrogen atom, [H]	5.786